## Conformers of c1coc(CCC2CC2)c1, computed (gas phase, atoms numbered as in the SMILES, hydrogens last, from a machine-learned potential, ±0.004 eV)

conformer: shape | relative energy (eV)
1: O3-C4-C5-C6 61°; C4-C5-C6-C7 62°; C5-C6-C7-C8 -155° | 0.000
2: O3-C4-C5-C6 63°; C4-C5-C6-C7 62°; C5-C6-C7-C8 83° | 0.005
3: O3-C4-C5-C6 67°; C4-C5-C6-C7 -176°; C5-C6-C7-C8 83° | 0.015
4: O3-C4-C5-C6 65°; C4-C5-C6-C7 -179°; C5-C6-C7-C8 -153° | 0.016
5: O3-C4-C5-C6 88°; C4-C5-C6-C7 -62°; C5-C6-C7-C8 -152° | 0.038